Calculated reaction enthalpies from bond strengths (gas phase, 298.15 K, bond dissociation enthalpies in kJ/mol, ±2 kJ/mol)

Nc1ccc(S)cc1N + C -> CN + Nc1cccc(S)c1: ΔH 49.1 kJ/mol
  broken: N-C in Nc1ccc(S)cc1N 440.0, C-H in C 438.0
  formed: N-C in CN 352.4, C-H in Nc1cccc(S)c1 476.5